Calculated enthalpies of isomers (isolated molecules, 298.15 K, ±1.2 kJ/mol):

C13H17NO2

isomer                                enthalpy above the lowest of these (kJ/mol)
CC(C)(C)c1cccc(/C=C\C[N+](=O)[O-])c1  2
CC(C)(C)c1cccc(/C=C/C[N+](=O)[O-])c1  0

C16H24FNO3S

isomer                                                               enthalpy above the lowest of these (kJ/mol)
C=C[C@@H]1C[C@@H]2C[C@@H](C(=O)OC)C[C@H](/C=N/O)C[C@H]2SC[C@@H]1F    9
C=C[C@@H]1C[C@@H]2C[C@H](C(=O)OC)C[C@H](/C=N\O)C[C@@H]2SC[C@@H]1F    9
C=C[C@@H]1C[C@@H]2C[C@@H](C(=O)OC)C[C@@H](/C=N/O)C[C@@H]2SC[C@@H]1F  1
C=C[C@@H]1C[C@@H]2C[C@H](C(=O)OC)C[C@H](/C=N\O)C[C@@H]2SC[C@H]1F     0